## Deprotonation enthalpies of OCNC1NCCO1 (calculated, gas phase, 298.15 K, ±0.5 kcal/mol)

| ion formed | atom | deprotonation enthalpy (kcal/mol) |
| --- | --- | --- |
| [O-]CNC1NCCO1 | O | 371.4 |